# Calculated enthalpies of isomers (isolated molecules, 298.15 K)

## C13H19NO3S2 (±3 kJ/mol)

isomer: ΔH relative to the lowest isomer listed (kJ/mol)
- O=S(=O)(N[C@H]1CCCC[C@@H]2CCS[C@H]21)c1ccoc1: 0.0
- CC(=O)NC#C[C@H]1C[C@H]2SCOC[C@@H]2[C@@H](CCO)S1: 102.2

## C8H13NO3 (±0.9 kJ/mol)

- CN(C)[C@H](O)/C=C/C(=O)[C@@H]1CO1: 0.0
- CN(C)[C@H](O)/C=C\C(=O)[C@H]1CO1: 0.6
- CN(C)[C@H](O)/C=C/C(=O)[C@H]1CO1: 1.1
- CN(C)[C@H](O)/C=C\C(=O)[C@@H]1CO1: 1.2

## C11H18N2S3 (±1.1 kJ/mol)

- CSc1nc2c(s1)C[C@H](C(C)(C)C)S[C@H]2N: 0.0
- CSc1nc2c(s1)C[C@H](C(C)(C)C)S[C@@H]2N: 5.8

## C13H14ClN3O2 (±1.2 kJ/mol)

- C#Cc1ccc(/C=N/[C@]2(Cl)COCO[C@@H]2CN)nc1: 0.0
- C#Cc1ccc(/C=N/[C@]2(Cl)COCO[C@H]2CN)nc1: 0.3
- C#Cc1ccc(/C=N\[C@]2(Cl)COCO[C@@H]2CN)nc1: 33.2
- C#Cc1ccc(/C=N\[C@]2(Cl)COCO[C@H]2CN)nc1: 34.4

## C10H15N3OS (±1 kJ/mol)

- c1nn[nH]c1S[C@H]1CC[C@@H]2COC[C@@H]2C1: 0.0
- c1nn[nH]c1S[C@H]1CC[C@H]2COC[C@H]2C1: 0.4
- c1nn[nH]c1S[C@H]1CC[C@@H]2COC[C@H]2C1: 2.9
- c1nn[nH]c1S[C@H]1CC[C@H]2COC[C@@H]2C1: 7.0

## C6H12F2O3 (±2 kJ/mol)

- OCC[C@H](O)[C@@H](O)CC(F)F: 0.0
- CO[C@](O)(CCCO)C(F)F: 31.9
- COCC[C@H](O)[C@@H](O)C(F)F: 41.9
- COC[C@](O)(CC(F)F)OC: 58.2
- COCC[C@](O)(OC)C(F)F: 61.9
- COC(CC(F)F)(OC)OC: 77.6
- OCCCOCOCC(F)F: 79.7
- COCC(OC)(OC)C(F)F: 139.6